## Bond lengths and angles (calculated, gas phase, atoms numbered as in the SMILES, hydrogens last)

### O=CCC(=O)O/N=C/[C@@H]1CO1

bond     length (Å)
O1=C2    1.204
C2-C3    1.508
C3-C4    1.505
C4=O5    1.194
C4-O6    1.368
O6-N7    1.409
N7=C8    1.273
C8-C9    1.470
C9-C10   1.465
C10-O11  1.425
O11-C9   1.431

angle       value (degrees)
O1-C2-C3    124.3
C2-C3-C4    112.9
C3-C4-O5    124.5
C3-C4-O6    117.7
O5-C4-O6    117.8
C4-O6-N7    113.6
O6-N7-C8    109.3
N7-C8-C9    118.3
C8-C9-C10   119.6
C8-C9-O11   114.7
C10-C9-O11  58.9
C9-C10-O11  59.3
C10-O11-C9  61.7

### O=CCC(=O)O/N=C/CCO

bond     length (Å)
O1=C2    1.204
C2-C3    1.514
C3-C4    1.506
C4=O5    1.196
C4-O6    1.361
O6-N7    1.421
N7=C8    1.272
C8-C9    1.493
C9-C10   1.522
C10-O11  1.411

angle       value (degrees)
O1-C2-C3    122.7
C2-C3-C4    110.5
C3-C4-O5    124.8
C3-C4-O6    109.8
O5-C4-O6    125.4
C4-O6-N7    111.5
O6-N7-C8    109.6
N7-C8-C9    118.8
C8-C9-C10   113.9
C9-C10-O11  112.7

### COC(=O)CC(=O)OO

bond   length (Å)
C1-O2  1.436
O2-C3  1.336
C3=O4  1.200
C3-C5  1.513
C5-C6  1.500
C6=O7  1.203
C6-O8  1.343
O8-O9  1.436

angle     value (degrees)
C1-O2-C3  114.3
O2-C3-O4  124.8
O2-C3-C5  110.1
O4-C3-C5  125.0
C3-C5-C6  110.1
C5-C6-O7  126.5
C5-C6-O8  110.5
O7-C6-O8  123.0
C6-O8-O9  110.4

### COCC(=O)OO

bond   length (Å)
C1-O2  1.418
O2-C3  1.389
C3-C4  1.518
C4=O5  1.203
C4-O6  1.345
O6-O7  1.439

angle     value (degrees)
C1-O2-C3  113.0
O2-C3-C4  112.6
C3-C4-O5  127.5
C3-C4-O6  109.7
O5-C4-O6  122.8
C4-O6-O7  110.5

### C[S@@](=O)CC(=O)OO

bond   length (Å)
C1-S2  1.790
S2=O3  1.492
S2-C4  1.822
C4-C5  1.506
C5=O6  1.200
C5-O7  1.354
O7-O8  1.444

angle     value (degrees)
C1-S2-O3  106.2
C1-S2-C4  98.1
O3-S2-C4  107.2
S2-C4-C5  111.9
C4-C5-O6  123.5
C4-C5-O7  118.4
O6-C5-O7  118.1
C5-O7-O8  112.8

### N#CCC(=O)OO

bond   length (Å)
N1#C2  1.155
C2-C3  1.459
C3-C4  1.511
C4=O5  1.200
C4-O6  1.342
O6-O7  1.436

angle     value (degrees)
N1-C2-C3  178.4
C2-C3-C4  111.7
C3-C4-O5  127.1
C3-C4-O6  109.2
O5-C4-O6  123.6
C4-O6-O7  110.4